**Calculated reaction thermochemistry (isolated molecules, 298.15 K, ±0.7 kcal/mol)**

reaction: type | ΔH (kcal/mol)
N#CC1CN(C=O)CCO1 + hydrogen peroxide, OO = N#CC1CN(C(=O)O)CCO1 + water, O: oxidation of the C(=O)-H group with hydrogen peroxide | -82.6
N#CC1CN(C=O)CCO1 + chlorine, ClCl = N#CC1(Cl)CN(C=O)CCO1 + hydrogen chloride, Cl: chlorination of a saturated carbon | -28.2
N#CC1CN(C=O)CCO1 + chlorine, ClCl = N#CC1CN(C=O)C(Cl)CO1 + hydrogen chloride, Cl: chlorination of a saturated carbon | -29.2
N#CC1CN(C=O)CCO1 + water, O = NC(=O)C1CN(C=O)CCO1: addition of water to the C≡N bond | -24.1